## Conformers (calculated, gas phase, atoms numbered as in the SMILES, hydrogens last, ±0.1 kcal/mol)

### CC(=O)[C@H](O)c1ccc(Cl)cc1

| conformer | shape | energy above the lowest (kcal/mol) |
| --- | --- | --- |
| 1 | C1-C2-C4-O5 180°; C2-C4-O5-H17 3°; C2-C4-C6-C7 -98°; hydrogen bond O5-H···O3 1.96 Å | 0.00 |
| 2 | C1-C2-C4-O5 -178°; C2-C4-O5-H17 2°; C2-C4-C6-C7 81°; hydrogen bond O5-H···O3 1.95 Å | 0.04 |
| 3 | C1-C2-C4-O5 28°; C2-C4-O5-H17 180°; C2-C4-C6-C7 -80° | 3.10 |
| 4 | C1-C2-C4-O5 38°; C2-C4-O5-H17 74°; C2-C4-C6-C7 -62° | 3.64 |

### CS(=O)(=O)C[C@H](CN)CO

| conformer | shape | energy above the lowest (kcal/mol) |
| --- | --- | --- |
| 1 | C1-S2-C5-C6 -91°; S2-C5-C6-C7 -172°; C5-C6-C7-N8 -66°; C6-C7-N8-H19 81°; C5-C6-C9-O10 50°; hydrogen bond O10-H···N8 2.03 Å | 0.00 |
| 2 | C1-S2-C5-C6 -170°; S2-C5-C6-C7 79°; C5-C6-C7-N8 60°; C6-C7-N8-H19 -165°; C5-C6-C9-O10 -52°; hydrogen bond O10-H···O4 2.01 Å | 0.38 |
| 3 | C1-S2-C5-C6 -72°; S2-C5-C6-C7 -86°; C5-C6-C7-N8 175°; C6-C7-N8-H19 169°; C5-C6-C9-O10 -171°; hydrogen bond O10-H···N8 1.94 Å | 1.14 |
| 4 | C1-S2-C5-C6 173°; S2-C5-C6-C7 -159°; C5-C6-C7-N8 58°; C6-C7-N8-H19 -174°; C5-C6-C9-O10 -81°; hydrogen bond O10-H···O3 1.92 Å | 1.35 |
| 5 | C1-S2-C5-C6 51°; S2-C5-C6-C7 -179°; C5-C6-C7-N8 168°; C6-C7-N8-H19 169°; C5-C6-C9-O10 -80°; hydrogen bond O10-H···O4 1.93 Å | 2.04 |

### CC[C@H]1C[C@H](C(F)F)[C@]2(O)CCC[C@]12[N+](=O)[O-]

| conformer | shape | energy above the lowest (kcal/mol) |
| --- | --- | --- |
| 1 | C1-C2-C3-C4 173°; C4-C5-C6-F7 69°; C5-C9-O10-H28 55°; C13-C14-N15-O16 153°; hydrogen bond O10-H···O16 2.13 Å | 0.00 |
| 2 | C1-C2-C3-C4 65°; C4-C5-C6-F7 -53°; C5-C9-O10-H28 55°; C13-C14-N15-O16 -30°; hydrogen bond O10-H···O17 2.11 Å | 0.82 |
| 3 | C1-C2-C3-C4 172°; C4-C5-C6-F7 -179°; C5-C9-O10-H28 52°; C13-C14-N15-O16 -29°; hydrogen bond O10-H···O17 2.18 Å | 0.95 |
| 4 | C1-C2-C3-C4 64°; C4-C5-C6-F7 -176°; C5-C9-O10-H28 -55°; C13-C14-N15-O16 -9° | 1.53 |
| 5 | C1-C2-C3-C4 175°; C4-C5-C6-F7 -176°; C5-C9-O10-H28 -54°; C13-C14-N15-O16 175° | 1.97 |

### CC[C@H]1C[C@H](C(F)F)[C@]2(O)CCC[C@@]12[N+](=O)[O-]

| conformer | shape | energy above the lowest (kcal/mol) |
| --- | --- | --- |
| 1 | C1-C2-C3-C4 69°; C4-C5-C6-F7 60°; C5-C9-O10-H28 -76°; C13-C14-N15-O16 163° | 0.00 |
| 2 | C1-C2-C3-C4 74°; C4-C5-C6-F7 64°; C5-C9-O10-H28 -75°; C13-C14-N15-O16 57° | 0.91 |
| 3 | C1-C2-C3-C4 166°; C4-C5-C6-F7 65°; C5-C9-O10-H28 -165°; C13-C14-N15-O16 56° | 2.28 |
| 4 | C1-C2-C3-C4 166°; C4-C5-C6-F7 87°; C5-C9-O10-H28 -76°; C13-C14-N15-O16 -91° | 3.59 |

### CC[C@H]1C[C@@H](C(F)F)[C@]2(O)CCC[C@]12[N+](=O)[O-]

| conformer | shape | energy above the lowest (kcal/mol) |
| --- | --- | --- |
| 1 | C1-C2-C3-C4 173°; C4-C5-C6-F7 -65°; C5-C9-O10-H28 60°; C13-C14-N15-O16 -22°; hydrogen bond O10-H···O17 2.02 Å | 0.00 |
| 2 | C1-C2-C3-C4 66°; C4-C5-C6-F7 -58°; C5-C9-O10-H28 167°; C13-C14-N15-O16 121°; hydrogen bond O10-H···O16 1.95 Å | 0.01 |
| 3 | C1-C2-C3-C4 -65°; C4-C5-C6-F7 -175°; C5-C9-O10-H28 169°; C13-C14-N15-O16 -71°; hydrogen bond O10-H···O17 1.98 Å | 1.80 |
| 4 | C1-C2-C3-C4 65°; C4-C5-C6-F7 -176°; C5-C9-O10-H28 54°; C13-C14-N15-O16 162°; hydrogen bond O10-H···O16 2.09 Å | 1.85 |
| 5 | C1-C2-C3-C4 174°; C4-C5-C6-F7 61°; C5-C9-O10-H28 53°; C13-C14-N15-O16 169°; hydrogen bond O10-H···O16 2.11 Å | 1.89 |

### CO[C@H]1CC[C@H](C(C)C)C1

| conformer | shape | energy above the lowest (kcal/mol) |
| --- | --- | --- |
| 1 | C1-O2-C3-C4 169°; C5-C6-C7-C8 60° | 0.00 |
| 2 | C1-O2-C3-C4 75°; C5-C6-C7-C8 60° | 0.01 |
| 3 | C1-O2-C3-C4 70°; C5-C6-C7-C8 -177° | 0.07 |
| 4 | C1-O2-C3-C4 169°; C5-C6-C7-C8 56° | 0.23 |
| 5 | C1-O2-C3-C4 73°; C5-C6-C7-C8 177° | 0.90 |